Tautomers (computed, isolated molecules, 298.15 K, from a machine-learned potential, ±2 kJ/mol)

tautomer A	tautomer B	ΔH (A to B) (kJ/mol)	ΔG (A to B) (kJ/mol)
COCC(=O)C=CC[N+](=O)[O-]	COCC(=O)CC=C[N+](=O)[O-]	2.0	0.2
COCC(=O)C=CC[N+](=O)[O-]	COCC(O)=CC=C[N+](=O)[O-]	8.6	11.3
COCC(=O)C=CC[N+](=O)[O-]	COC=C(O)CC=C[N+](=O)[O-]	30.5	30.0
COCC(=O)C=CC[N+](=O)[O-]	COCC(O)=CC=C=[N+]([O-])O	181.7	180.8
COCC=CC(=O)CBr	COCC=CC(O)=CBr	27.2	29.5